Computed isomers (isolated molecules, 298.15 K):

**C7H13NOSi (±0.8 kJ/mol)**

| isomer | relative enthalpy (kJ/mol) |
| --- | --- |
| C[Si](C)(C)/C=C/OCC#N | 0.0 |
| C[Si](C)(C)/C=C\OCC#N | 9.6 |

**C12H21NS (±1 kJ/mol)**

| isomer | relative enthalpy (kJ/mol) |
| --- | --- |
| C1CC[C@]23SCC[C@H]2CCC[C@H]3NC1 | 0.0 |
| C1CC[C@]23SCC[C@H]2CCC[C@@H]3NC1 | 8.7 |
| C1CC[C@]23SCC[C@@H]2CCC[C@@H]3NC1 | 19.2 |
| C1CC[C@]23SCC[C@@H]2CCC[C@H]3NC1 | 47.3 |

**C7H17BNO2P (±0.9 kJ/mol)**

| isomer | relative enthalpy (kJ/mol) |
| --- | --- |
| CP(C)OB(O)[C@H]1CC[C@@H](N)C1 | 0.0 |
| CP(C)OB(O)[C@H]1CC[C@H](N)C1 | 2.8 |

**C7H6N2O4S (±1 kJ/mol)**

| isomer | relative enthalpy (kJ/mol) |
| --- | --- |
| O=C(C[N+](=O)[O-])O/N=C\c1cccs1 | 0.0 |
| O=C(C[N+](=O)[O-])O/N=C/c1cccs1 | 0.2 |

**C8H13NO2 (±2 kJ/mol)**

| isomer | relative enthalpy (kJ/mol) |
| --- | --- |
| CC(=O)CCC(=N)CC(C)=O | 0.0 |
| C=CCC[C@](O)(C#N)CCO | 81.3 |
| COC[C@H](CN)c1ccco1 | 109.3 |
| C=C(C)CN(C=O)C[C@H]1CO1 | 143.5 |
| O=[N+]([O-])[C@H]1CC[C@H](C2CC2)C1 | 299.1 |

**C6H8O3S (±0.8 kJ/mol)**

| isomer | relative enthalpy (kJ/mol) |
| --- | --- |
| O=C(O)CCC(=O)/C=C\S | 0.0 |
| O=C(O)CCC(=O)/C=C/S | 8.7 |

**C13H23N5O3P2S (±1.4 kJ/mol)**

| isomer | relative enthalpy (kJ/mol) |
| --- | --- |
| CP(C)NC(=O)[C@]1(S(=O)(=O)Nc2cncnn2)CCC[C@@H]1P(C)C | 0.0 |
| CP(C)NC(=O)[C@]1(S(=O)(=O)Nc2cncnn2)CCC[C@H]1P(C)C | 5.8 |

**C8H11N3 (±2 kJ/mol)**

| isomer | relative enthalpy (kJ/mol) |
| --- | --- |
| CC(C)(C)c1nc(C#N)c[nH]1 | 0.0 |
| CC(C)(C)c1c[nH]c(C#N)n1 | 13.2 |
| C=Cc1cnc(N(C)C)cn1 | 107.9 |
| NCc1ncc(C2CC2)cn1 | 109.8 |
| NCc1cnc(C2CC2)cn1 | 115.9 |
| C=Cc1ncc(N(C)C)cn1 | 117.5 |